# Conformers, computed (gas phase, atoms numbered as in the SMILES, hydrogens last, from a machine-learned potential, ±0.1 kcal/mol)

## CCOC[P@](C)[C@@]1(C)C[C@H]2CCN[C@](N)(C(C)(C)C)[C@@]2(C=O)O1

conformer: shape | energy above the lowest (kcal/mol)
1: C1-C2-O3-C4 178°; C2-O3-C4-P5 -107°; O3-C4-P5-C6 30°; C4-P5-C7-C8 172°; N13-C14-N15-H45 -48°; hydrogen bond N15-H···O3 2.09 Å | 0.00
2: C1-C2-O3-C4 -75°; C2-O3-C4-P5 -176°; O3-C4-P5-C6 37°; C4-P5-C7-C8 53°; N13-C14-N15-H45 -175° | 0.39
3: C1-C2-O3-C4 79°; C2-O3-C4-P5 -177°; O3-C4-P5-C6 39°; C4-P5-C7-C8 50°; N13-C14-N15-H45 -175° | 0.77
4: C1-C2-O3-C4 180°; C2-O3-C4-P5 179°; O3-C4-P5-C6 -79°; C4-P5-C7-C8 41°; N13-C14-N15-H45 -175° | 1.44
5: C1-C2-O3-C4 71°; C2-O3-C4-P5 167°; O3-C4-P5-C6 35°; C4-P5-C7-C8 53°; N13-C14-N15-H45 -176° | 1.83

## CCOC[P@](C)[C@]1(F)CC[C@H](C(=O)Nc2cccs2)CCO1

1: C1-C2-O3-C4 -174°; C2-O3-C4-P5 77°; O3-C4-P5-C6 -176°; C4-P5-C7-F8 48°; C10-C11-C12-O13 -80° | 0.00
2: C1-C2-O3-C4 180°; C2-O3-C4-P5 175°; O3-C4-P5-C6 37°; C4-P5-C7-F8 168°; C10-C11-C12-O13 -46° | 1.90
3: C1-C2-O3-C4 -81°; C2-O3-C4-P5 -81°; O3-C4-P5-C6 -82°; C4-P5-C7-F8 -72°; C10-C11-C12-O13 -82° | 4.11
4: C1-C2-O3-C4 179°; C2-O3-C4-P5 -177°; O3-C4-P5-C6 50°; C4-P5-C7-F8 72°; C10-C11-C12-O13 -110° | 4.45
5: C1-C2-O3-C4 177°; C2-O3-C4-P5 -80°; O3-C4-P5-C6 -84°; C4-P5-C7-F8 -72°; C10-C11-C12-O13 -135° | 5.66